**Reaction enthalpies from bond strengths (computed, isolated molecules, 298.15 K, bond dissociation enthalpies in kcal/mol, ±0.5 kcal/mol)**

CSCCC(C)SC + methane, C → CCSC + CSC(C)C; broken C-C in CSCCC(C)SC 80.9, C-H in methane, C 104.7; formed C-C in CCSC 81.9, C-H in CSC(C)C 100.5; ΔH 185.6 - 182.4 = 3.2 kcal/mol

CC(CCC=O)N(C)C + hydrogen fluoride, F → CC(CCF)N(C)C + formaldehyde, C=O; broken C-C in CC(CCC=O)N(C)C 84.7, F-H in hydrogen fluoride, F 136.3; formed C-F in CC(CCF)N(C)C 113.0, C-H in formaldehyde, C=O 88.1; ΔH 221.0 - 201.1 = 19.9 kcal/mol

Cc1csc(Cl)n1 + chloromethane, CCl → Cc1csc(C)n1 + chlorine, ClCl; broken C-Cl in Cc1csc(Cl)n1 93.0, C-Cl in chloromethane, CCl 83.6; formed C-C in Cc1csc(C)n1 104.1, Cl-Cl in chlorine, ClCl 57.8; ΔH 176.6 - 161.9 = 14.7 kcal/mol

CCC#CCC(F)(F)F + hydrogen, [H][H] → C#CCC(F)(F)F + ethane, CC; broken C-C in CCC#CCC(F)(F)F 125.6, H-H in hydrogen, [H][H] 104.1; formed C-H in C#CCC(F)(F)F 134.1, C-H in ethane, CC 101.0; ΔH 229.7 - 235.1 = -5.4 kcal/mol